Bond dissociation enthalpies of CC(C)(C)CC(=N)O, calculated (gas phase, 298.15 K, ±0.5 kcal/mol)

bond: radicals formed; bond dissociation enthalpy (kcal/mol)
C-C: [CH3] (methyl radical) + C[C](C)CC(=N)O; 86.8
C-C: C[C](C)C (tert-butyl radical) + [CH2]C(=N)O; 79.9
C-C: [CH2]C(C)(C)C + N=[C]O; 95.3
C-O: CC(C)(C)C[C]=N + [OH] (hydroxyl radical); 107.0
C-H: [CH2]C(C)(C)CC(=N)O + [H] (hydrogen atom); 102.6
C-H: CC(C)(C)[CH]C(=N)O + [H] (hydrogen atom); 93.4
N-H: CC(C)(C)CC(=[N])O + [H] (hydrogen atom); 98.7
O-H: CC(C)(C)CC(=N)[O] + [H] (hydrogen atom); 100.5